Calculated enthalpies of isomers (isolated molecules, 298.15 K):

**C14H34N8O2 (±1.4 kJ/mol)**

isomer	relative enthalpy (kJ/mol)
CN(C)CC(C)(C)N1C[C@@H]2NCN[C@H](NN)C[C@H]2C(NO)(NO)C1	17.4
CN(C)CC(C)(C)N1C[C@@H]2NCN[C@H](NN)C[C@@H]2C(NO)(NO)C1	13.2
CN(C)CC(C)(C)N1C[C@@H]2NCN[C@@H](NN)C[C@@H]2C(NO)(NO)C1	0.0
CN(C)CC(C)(C)N1C[C@@H]2NCN[C@@H](NN)C[C@H]2C(NO)(NO)C1	2.4

**C11H13ClF3N3OS (±1.3 kJ/mol)**

isomer	relative enthalpy (kJ/mol)
Nc1ncsc1C[C@@]1(C(F)(F)F)CC[C@@H](Cl)[C@@H]1/C=N/O	0.0
Nc1ncsc1C[C@@]1(C(F)(F)F)CC[C@H](Cl)[C@@H]1/C=N\O	1.6
Nc1ncsc1C[C@@]1(C(F)(F)F)CC[C@@H](Cl)[C@H]1/C=N\O	9.6
Nc1ncsc1C[C@@]1(C(F)(F)F)CC[C@H](Cl)[C@@H]1/C=N/O	8.8

**C12H9NOS (±3 kJ/mol)**

isomer	relative enthalpy (kJ/mol)
O=C(c1ccccc1)[C@@H]1Cc2ncsc21	87.6
C#Cc1nc(OCc2ccccc2)cs1	147.3
C#Cc1ccc(S)c(C(N)=O)c1C#CC	175.2
O=Cc1ccccc1/N=C/c1ccsc1	0.0